Electron affinities of radicals (computed, isolated molecules, 298.15 K, ±0.4 kcal/mol)

radical	anion	electron affinity (kcal/mol)
O=C([CH]Cl)NCCO	O=C([CH-]Cl)NCCO	49.8
O=C(CCl)[N]CCO	O=C(CCl)[N-]CCO	78.2
[O]CCNC(=O)CCl	O=C(CCl)NCC[O-]	59.3
O=C([CH]Cl)NCF	O=C([CH-]Cl)NCF	47.5
O=C(CCl)[N]CF	O=C(CCl)[N-]CF	77.4
O=C([CH]Cl)NCO	O=C([CH-]Cl)NCO	47.6
O=C(CCl)[N]CO	O=C(CCl)[N-]CO	78.6
[O]CNC(=O)CCl	O=C(CCl)NC[O-]	62.3
O=C([CH]Cl)NCS	O=C([CH-]Cl)NCS	47.2
O=C(CCl)[N]CS	O=C(CCl)[N-]CS	77.8
O=C(CCl)NC[S]	O=C(CCl)NC[S-]	60.8
O=C([CH]Cl)NC[N+](=O)[O-]	O=C([CH-]Cl)NC[N+](=O)[O-]	53.4
O=C(CCl)[N]C[N+](=O)[O-]	O=C(CCl)[N-]C[N+](=O)[O-]	87.7
O=C([CH]Cl)NCc1ccccc1	O=C([CH-]Cl)NCc1ccccc1	43.3
O=C(CCl)[N]Cc1ccccc1	O=C(CCl)[N-]Cc1ccccc1	74.6